Electron affinities of radicals (computed, isolated molecules, 298.15 K, ±0.5 kcal/mol)

radical	anion	electron affinity (kcal/mol)
CC[C](N)C(=O)NCN	CC[C-](N)C(=O)NCN	24.2
CCC(N)C(=O)NC[NH]	CCC(N)C(=O)NC[NH-]	34.3
[O]OCCOC(F)(F)F	[O-]OCCOC(F)(F)F	40.6
CC#C[C]1CCCC1=O	CC#C[C-]1CCCC1=O	40.9
CC#CC1CC[CH]C1=O	CC#CC1CC[CH-]C1=O	41.8
CCCNC(=O)NC[S]	CCCNC(=O)NC[S-]	58.0
OB(O)C=CC[S]	OB(O)C=CC[S-]	62.6
CCCNC(=O)[N]CS	CCCNC(=O)[N-]CS	62.9
CCC[N]C(=O)NCS	CCC[N-]C(=O)NCS	63.0
CCC(N)C(=O)[N]CN	CCC(N)C(=O)[N-]CN	68.2
[O]B(O)C=CCS	[O-]B(O)C=CCS	76.7
C#C[C](C(=O)O)C(=O)O	C#C[C-](C(=O)O)C(=O)O	77.9
[C]#CC(C(=O)O)C(=O)O	[C-]#CC(C(=O)O)C(=O)O	97.9
C#CC(C([O])=O)C(=O)O	C#CC(C(=O)[O-])C(=O)O	109.9